Heats of reaction, calculated (gas phase, 298.15 K, ±3 kJ/mol)

reaction	type	heat of reaction (kJ/mol)
CC(=O)NC1CC=CC1 + hydrogen chloride, Cl ⇌ CC(=O)NC1CCC(Cl)C1	reverse of the loss of hydrogen chloride	-62
CC(=O)NC1(Cl)CCC(Cl)C1 + hydrogen chloride, Cl ⇌ CC(=O)NC1CCC(Cl)C1 + chlorine, ClCl	reverse of the chlorination of a saturated carbon	126
acetic acid, CC(=O)O + NC1CCC(Cl)C1 ⇌ CC(=O)NC1CCC(Cl)C1 + water, O	reverse of the hydrolysis of the C(=O)-N bond	-24
CC(=O)NC1CCC(O)C1 + hydrogen chloride, Cl ⇌ CC(=O)NC1CCC(Cl)C1 + water, O	reverse of the exchange of chlorine for hydroxyl	-13